Conformers (calculated, gas phase, atoms numbered as in the SMILES, hydrogens last, ±0.004 eV):

N#CCC(=C=O)CCF:

conformer	shape	ΔE (eV)
1	C2-C3-C4-C5 -118°; C3-C4-C7-C8 76°; C4-C7-C8-F9 -60°	0.000
2	C2-C3-C4-C5 -129°; C3-C4-C7-C8 54°; C4-C7-C8-F9 59°	0.018
3	C2-C3-C4-C5 -115°; C3-C4-C7-C8 -86°; C4-C7-C8-F9 -180°	0.055
4	C2-C3-C4-C5 116°; C3-C4-C7-C8 -76°; C4-C7-C8-F9 176°	0.057
5	C2-C3-C4-C5 95°; C3-C4-C7-C8 53°; C4-C7-C8-F9 -71°	0.059

N#CCC(=C=O)CCc1ccccc1:

conformer	shape	ΔE (eV)
1	C2-C3-C4-C5 124°; C3-C4-C7-C8 -81°; C4-C7-C8-C9 56°; C7-C8-C9-C10 -110°	0.000
2	C2-C3-C4-C5 -108°; C3-C4-C7-C8 -83°; C4-C7-C8-C9 -61°; C7-C8-C9-C10 -75°	0.018
3	C2-C3-C4-C5 -129°; C3-C4-C7-C8 59°; C4-C7-C8-C9 57°; C7-C8-C9-C10 -114°	0.032
4	C2-C3-C4-C5 126°; C3-C4-C7-C8 -65°; C4-C7-C8-C9 -62°; C7-C8-C9-C10 -73°	0.034

N#CCC(=C=O)CN:

conformer	shape	ΔE (eV)
1	C2-C3-C4-C5 115°; C3-C4-C7-N8 -60°; C4-C7-N8-H13 -75°	0.000
2	C2-C3-C4-C5 -117°; C3-C4-C7-N8 -75°; C4-C7-N8-H13 59°	0.038
3	C2-C3-C4-C5 -122°; C3-C4-C7-N8 61°; C4-C7-N8-H13 52°	0.044
4	C2-C3-C4-C5 -90°; C3-C4-C7-N8 -49°; C4-C7-N8-H13 -65°	0.062

N#CCC(=C=O)CO:

conformer	shape	ΔE (eV)
1	C2-C3-C4-C5 -114°; C3-C4-C7-O8 62°; C4-C7-O8-H13 65°	0.000
2	C2-C3-C4-C5 122°; C3-C4-C7-O8 -62°; C4-C7-O8-H13 162°	0.020
3	C2-C3-C4-C5 -125°; C3-C4-C7-O8 -85°; C4-C7-O8-H13 62°	0.026
4	C2-C3-C4-C5 -94°; C3-C4-C7-O8 -53°; C4-C7-O8-H13 -55°	0.035